## Reaction thermochemistry, computed (isolated molecules, 298.15 K, ±0.03 eV)

| reaction | reaction enthalpy (eV) |
| --- | --- |
| COC(=O)c1ccncc1C + ClCl (chlorine) ⇌ COC(=O)c1ccncc1CCl + Cl (hydrogen chloride) | -1.128 |
| COC(=O)c1ccncc1C + ClCl (chlorine) ⇌ COC(=O)c1c(C)cncc1Cl + Cl (hydrogen chloride) | -1.095 |